**Calculated conformers (isolated molecules, atoms numbered as in the SMILES, hydrogens last, from a machine-learned potential, ±0.4 kJ/mol)**

**C=Cc1cccc(B(O)O)c1**

conformer: shape | energy above the lowest (kJ/mol)
- 1: C1-C2-C3-C4 172°; C6-C7-B8-O9 -179°; C7-B8-O9-H18 -180°; C7-B8-O10-H19 0° | 0.00
- 2: C1-C2-C3-C4 -5°; C6-C7-B8-O9 -1°; C7-B8-O9-H18 180°; C7-B8-O10-H19 180° | 8.29
- 3: C1-C2-C3-C4 172°; C6-C7-B8-O9 178°; C7-B8-O9-H18 180°; C7-B8-O10-H19 -180° | 8.49

**C=Cc1cccc(C(=C)C)c1**

- 1: C1-C2-C3-C4 6°; C6-C7-C8-C9 -151° | 0.00
- 2: C1-C2-C3-C4 -175°; C6-C7-C8-C9 -27° | 0.12
- 3: C1-C2-C3-C4 -170°; C6-C7-C8-C9 149° | 0.35

**C=Cc1cccc(C(C)(C)C)c1**

- 1: C1-C2-C3-C4 2°; C6-C7-C8-C9 1° | 0.00
- 2: C1-C2-C3-C4 168°; C6-C7-C8-C9 -3° | 0.54